# Conformers, calculated (isolated molecules, atoms numbered as in the SMILES, hydrogens last, ±0.4 kJ/mol)

## CN(C)[C@H](Br)CC[C@H]1CO1

| conformer | shape | energy above the lowest (kJ/mol) |
| --- | --- | --- |
| 1 | C1-N2-C4-Br5 68°; N2-C4-C6-C7 -58°; C4-C6-C7-C8 179°; C6-C7-C8-C9 -143° | 0.00 |
| 2 | C1-N2-C4-Br5 -66°; N2-C4-C6-C7 -54°; C4-C6-C7-C8 -56°; C6-C7-C8-C9 -134° | 1.56 |
| 3 | C1-N2-C4-Br5 -67°; N2-C4-C6-C7 -58°; C4-C6-C7-C8 -178°; C6-C7-C8-C9 92° | 2.97 |
| 4 | C1-N2-C4-Br5 65°; N2-C4-C6-C7 -64°; C4-C6-C7-C8 76°; C6-C7-C8-C9 87° | 5.62 |
| 5 | C1-N2-C4-Br5 -65°; N2-C4-C6-C7 -170°; C4-C6-C7-C8 58°; C6-C7-C8-C9 83° | 6.95 |

## CN(C)[C@H](Br)CC[C@@H]1CO1

| conformer | shape | energy above the lowest (kJ/mol) |
| --- | --- | --- |
| 1 | C1-N2-C4-Br5 -70°; N2-C4-C6-C7 -62°; C4-C6-C7-C8 -67°; C6-C7-C8-C9 146° | 0.00 |
| 2 | C1-N2-C4-Br5 70°; N2-C4-C6-C7 -173°; C4-C6-C7-C8 54°; C6-C7-C8-C9 132° | 1.79 |
| 3 | C1-N2-C4-Br5 69°; N2-C4-C6-C7 -166°; C4-C6-C7-C8 176°; C6-C7-C8-C9 140° | 2.24 |
| 4 | C1-N2-C4-Br5 -67°; N2-C4-C6-C7 -57°; C4-C6-C7-C8 -175°; C6-C7-C8-C9 -94° | 2.41 |
| 5 | C1-N2-C4-Br5 67°; N2-C4-C6-C7 -54°; C4-C6-C7-C8 -57°; C6-C7-C8-C9 -86° | 3.54 |